**Vibrations (computed, isolated molecules, harmonic)**

**O=C(NC1CCSCC1)[C@H]1CC[C@@H]2CCC[C@H]2C1, C15H25NOS**

Vibrational wavenumbers, cm⁻¹: 9, 29, 41, 60, 71, 92, 140, 165, 179, 187, 230, 236, 294, 309, 319, 330, 354, 377, 420, 437, 454, 458, 484, 499, 575, 601, 627, 680, 717, 755, 763, 779, 791, 800, 832, 854, 873, 914, 922, 922, 926, 947, 974, 985, 1008, 1020, 1026, 1036, 1043, 1071, 1080, 1088, 1100, 1118, 1124, 1128, 1148, 1153, 1165, 1186, 1215, 1218, 1226, 1243, 1250, 1267, 1271, 1282, 1291, 1305, 1307, 1315, 1326, 1328, 1330, 1339, 1345, 1347, 1350, 1366, 1377, 1396, 1402, 1408, 1410, 1420, 1469, 1476, 1478, 1489, 1492, 1493, 1494, 1501, 1503, 1521, 1540, 1734, 2968, 2985, 3007, 3012, 3020, 3028, 3032, 3032, 3036, 3039, 3040, 3044, 3054, 3064, 3067, 3075, 3078, 3084, 3087, 3090, 3096, 3110, 3112, 3114, 3637
Zero-point energy: 1012.9 kJ/mol
Entropy at 298.15 K (vibrations below 60 cm^-1 counted as 60): 562.3 J/(mol K)
Rotational constants (GHz): 1.359, 0.124, 0.120

**CC(=O)CC/C=C/[S@](C)=O, C7H12O2S**

Vibrational wavenumbers, cm⁻¹: 32, 38, 66, 108, 122, 135, 177, 232, 247, 278, 344, 355, 380, 467, 477, 502, 599, 693, 735, 770, 790, 849, 933, 950, 959, 977, 992, 1029, 1056, 1103, 1119, 1172, 1207, 1234, 1280, 1317, 1329, 1365, 1384, 1405, 1454, 1459, 1472, 1474, 1486, 1488, 1683, 1775, 3028, 3043, 3044, 3058, 3073, 3115, 3115, 3148, 3152, 3160, 3164, 3179
Zero-point energy: 471.2 kJ/mol
Entropy at 298.15 K (vibrations below 60 cm^-1 counted as 60): 461.0 J/(mol K)
Rotational constants (GHz): 2.264, 0.495, 0.484